**Calculated conformers of C[N+](C)([O-])CCc1ccc(C#N)cc1 (isolated molecules, atoms numbered as in the SMILES, hydrogens last, machine-learned potential, ±0.004 eV)**

| conformer | shape | ΔE (eV) |
| --- | --- | --- |
| 1 | C1-N2-C5-C6 176°; N2-C5-C6-C7 -158°; C5-C6-C7-C8 -106° | 0.000 |
| 2 | C1-N2-C5-C6 87°; N2-C5-C6-C7 -69°; C5-C6-C7-C8 -75° | 0.016 |
| 3 | C1-N2-C5-C6 -61°; N2-C5-C6-C7 180°; C5-C6-C7-C8 -88° | 0.106 |